# Geometry, computed (gas phase, Å, at the energy minimum)

14
C4H2N4O4
O 0.0656 3.4402 1.0332
C 1.1633 0.1593 0.2038
N -1.4920 -2.1976 -0.8674
O 2.0442 2.5402 1.0626
C 0.2859 1.2186 0.4086
H 1.1413 -1.9133 -0.4290
O -0.7696 -3.1641 -1.0760
N -1.0162 1.1975 0.2307
H 2.2202 0.2737 0.3786
C -0.7940 -0.9714 -0.3992
N -1.5749 0.0645 -0.1873
C 0.5854 -1.0124 -0.2288
N 0.8344 2.5189 0.8755
O -2.6935 -2.1542 -1.0053

Structure: O=[N+]([O-])c1ccc([N+](=O)[O-])nn1

39
C13H18N4O4
H 2.3006 2.0290 -2.0033
H -0.2211 -2.2603 -3.4336
H -2.1346 3.5084 2.0700
O 1.7780 -2.1229 -3.3860
H -3.6282 0.1235 1.5879
C -0.6973 -1.0375 0.3779
H 1.4800 -3.0462 1.8781
H -3.2544 -0.0016 -0.1361
C 2.5137 1.1511 -1.4162
H 2.4452 -1.4497 -3.1997
O -1.5457 -0.6555 -1.7851
H 2.5246 -0.7997 2.2071
H -0.7089 1.8364 -0.1758
N 0.1835 -1.5926 1.2613
H 0.4016 -0.5867 -3.3476
C 2.6310 -1.3309 1.2634
H 3.5513 -1.9137 1.2959
H -2.8560 2.1349 2.9194
N -1.3146 -0.6590 2.4731
C 2.7018 -0.3611 0.1431
C -1.7007 2.2624 -0.3463
C -2.8784 0.3399 0.8261
N 3.1224 0.1423 -1.9869
H 1.4642 -2.7672 0.1228
C 0.5573 -1.6180 -3.0348
H -1.5934 3.3469 -0.3841
H 1.7283 1.5294 0.6584
C 1.4490 -2.2918 1.0967
H -3.6341 2.2964 0.5487
H -1.1935 2.0434 2.3627
C -2.1853 2.4200 2.1094
C -1.6584 -0.4411 1.1780
C 2.2224 0.8943 -0.0536
C -2.6554 1.8629 0.7718
O 3.2563 -0.8199 -0.9900
N -0.2067 -1.3491 2.5134
O 0.4596 -1.6396 -1.5781
C -0.6546 -1.0872 -1.0925
H -2.0493 1.9104 -1.3155

Structure: CC(C)Cc1nnn(CCc2ccno2)c1C(=O)OCO

19
C6H10N2S
S 0.1059 -2.0554 -1.0889
N -1.3541 -0.7415 -2.7115
H -1.4430 -0.4481 1.7142
N -1.0630 0.1240 -1.6877
H -0.0344 2.2719 1.3444
H -0.9281 -2.7180 -3.2301
H 2.1039 -0.6573 0.5182
C 1.6897 0.3509 0.4812
C 0.1585 0.3256 0.4670
H -0.0292 0.1284 2.6063
H -1.4662 1.7639 0.4318
C -0.8121 -1.9061 -2.5306
H -0.0273 2.2935 -0.4276
C -0.3542 -0.4033 1.7121
C -0.3785 1.7539 0.4493
C -0.3138 -0.4027 -0.7651
H 2.0372 0.8934 1.3603
H 2.0770 0.8488 -0.4069
H 0.0318 -1.4219 1.7637

Structure: CC(C)(C)c1nncs1

36
C11H18BrNO3S2
H -0.6403 2.3197 -3.8326
H -3.5164 3.4246 -1.1567
H -1.5603 -1.1419 1.8752
H -3.0412 4.8003 -2.1714
O 0.5846 -1.2243 0.2706
S -2.9980 2.7186 -3.4133
H 2.5200 -2.7927 0.0506
C 0.6295 0.5574 -1.2306
H -1.6824 1.5393 -1.0768
S 3.2751 -2.7277 2.3283
H 0.7349 -1.9168 3.5739
H 0.5898 -3.9739 2.1113
C -1.0376 2.1440 -1.7242
C -2.8204 3.7673 -1.9218
C 2.4348 -1.1396 2.5149
H -1.6270 -2.5438 1.0052
C 0.1514 0.0249 0.1120
C -1.3976 3.5883 -1.4312
H 2.6438 -4.3862 0.7926
H 1.7142 0.4684 -1.2615
H -1.2773 3.8235 -0.3785
H 0.2255 -0.0871 -2.0182
N -1.1514 -2.0572 1.7521
C 0.8056 -3.3566 1.2400
H 0.2659 -3.7725 0.3850
C 0.2461 -1.9702 1.5204
O 0.3175 1.9050 -1.4234
H -1.5197 0.8307 -3.4043
H 2.8750 -0.6761 3.3960
Br -0.1939 4.8018 -2.3698
H 2.6620 -0.5050 1.6579
C 0.9341 -1.2953 2.7014
C -1.3995 1.8888 -3.1834
O -0.5202 0.6514 0.8947
H 0.4750 -0.3212 2.8661
C 2.2984 -3.3658 0.9494

Structure: NC1(OC(=O)CO[C@@H]2CSC[C@@H]2Br)CCSCC1

36
C11H18BrNO3S2
H 3.6640 3.8814 3.1456
S 3.0023 4.6980 0.9724
O 2.0540 1.6549 0.4034
H -2.2891 -3.9006 0.4512
C 1.2865 2.6303 1.0977
H 2.0311 1.7650 2.9326
C -2.8165 -3.0627 -2.2904
H 0.2477 2.3090 1.1850
H -2.3235 -0.9859 -2.5856
C 1.4110 3.9949 0.4292
H -3.6660 -2.8714 -1.6361
H 1.4044 3.8959 -0.6544
H -3.1888 -3.2043 -3.3033
C 3.2776 3.4210 2.2413
H -0.1718 -2.6143 0.7043
N -2.3081 -1.2244 0.0176
C 1.9421 2.7392 2.4629
H 3.9864 2.6829 1.8689
H -0.8806 -4.9351 0.1994
H -0.9998 -2.0998 -2.9239
C -1.8327 -1.9035 -2.2500
H 2.0812 0.5017 -1.2475
C -1.4400 -4.0926 -0.2032
C -0.5438 -2.8649 -0.2892
C -1.2736 -1.6525 -0.8570
H -2.8307 -0.4507 -0.3686
H -1.9388 -0.9642 0.9212
O 0.1754 -0.2307 1.0716
O -0.2533 -0.5963 -1.1233
H 0.8157 1.7253 -1.2654
C 1.3543 1.0197 -0.6241
H 0.5990 4.6496 0.7382
C 0.3616 -0.0072 -0.0996
Br 0.7954 3.7951 3.6304
S -2.0432 -4.6241 -1.8192
H 0.3105 -3.0788 -0.9320

Structure: NC1(OC(=O)CO[C@@H]2CSC[C@H]2Br)CCSCC1

24
C9H14O
H -1.0371 -0.2392 1.5591
H 0.0298 2.1968 -0.7706
O -2.3260 1.0109 -0.5737
H -3.5951 1.3760 0.9279
H -1.1212 -0.6510 -0.6067
C 2.8465 -1.2828 0.3381
H 1.8449 -1.9379 2.2080
H 0.6708 -1.5001 0.0648
H 3.6095 -0.5749 0.0507
C -1.2292 0.3041 -2.5269
C 2.1520 -1.0698 1.6458
C 0.0778 1.1321 -0.5718
C -1.9910 0.2423 1.6999
C -1.1287 0.3617 -1.0159
H 3.0154 -2.2962 0.0089
H 2.4437 -0.2177 2.2412
H -0.3609 -0.2085 -2.9371
H 1.9806 1.3109 0.2477
H -2.4273 0.2297 2.6859
C 1.4225 -0.7805 0.3531
C 1.1743 0.6273 -0.0008
H -1.2637 1.3124 -2.9369
H -2.1325 -0.2250 -2.8241
C -2.6551 0.8792 0.7334

Structure: C=CO[C@@H](C)/C=C\C1CC1